Vibrations of CS(=O)(=O)[C@@H]1C[C@@H](C(N)=O)CO1, C6H11NO4S, calculated (isolated molecules, harmonic):

Frequencies (harmonic, cm-1): 31, 48, 74, 81, 157, 183, 201, 222, 226, 247, 310, 326, 379, 390, 503, 511, 580, 593, 638, 688, 758, 765, 789, 883, 920, 948, 973, 980, 999, 1010, 1063, 1101, 1116, 1137, 1178, 1200, 1258, 1276, 1296, 1315, 1318, 1346, 1348, 1368, 1394, 1446, 1458, 1467, 1495, 1529, 1630, 1768, 3065, 3067, 3075, 3084, 3105, 3132, 3140, 3171, 3185, 3609, 3752
Zero-point energy: 480.3 kJ/mol
Entropy at 298.15 K (vibrations below 60 cm^-1 counted as 60): 468.3 J/(mol K)
Rotational constants (GHz): 1.874, 0.481, 0.453